Heats of reaction, computed (isolated molecules, 298.15 K, from a machine-learned potential, ±0.8 kcal/mol)

reaction	reaction enthalpy (kcal/mol)	ΔG (kcal/mol)
C=Cc1cncc(C(C)=O)c1 + hydrogen bromide (Br) ⇌ CC(=O)c1cncc(C(C)Br)c1	-15.8	-4.7
O=C(Cl)C(=O)c1ccc(C(F)(F)F)cc1 + methane (C) ⇌ acetyl chloride (CC(=O)Cl) + O=Cc1ccc(C(F)(F)F)cc1	-3.0	-5.7